**Computed electron affinities of radicals (isolated molecules, 298.15 K, ±0.4 kcal/mol)**

{"radical": "[SiH3]C=C[S]", "anion": "[SiH3]C=C[S-]", "electron_affinity_kcal_per_mol": 60.1}